Electron affinities of radicals, computed (isolated molecules, 298.15 K, ±2 kJ/mol)

radical,anion,electron affinity (kJ/mol)
CCOC12CCCCC1CC[N]CC2,CCOC12CCCCC1CC[N-]CC2,78
CCOC1C(Br)C1N[O],CCOC1C(Br)C1N[O-],100